Calculated conformers (isolated molecules, atoms numbered as in the SMILES, hydrogens last, ±0.1 kcal/mol)

**CC(C)(C)CC(C)(C)[C@]1([N+](=O)[O-])CSCC[C@]1(F)Cl**

conformer,shape,ΔE (kcal/mol)
1,C1-C2-C5-C6 172°; C2-C5-C6-C7 37°; C5-C6-C9-N10 153°; C6-C9-N10-O11 -92°; C6 on C9 equatorial; N10 on C9 axial; F18 on C17 equatorial; Cl19 on C17 axial,0.00
2,C1-C2-C5-C6 -75°; C2-C5-C6-C7 42°; C5-C6-C9-N10 -81°; C6-C9-N10-O11 86°; C6 on C9 equatorial; N10 on C9 axial; F18 on C17 equatorial; Cl19 on C17 axial,0.23
3,C1-C2-C5-C6 52°; C2-C5-C6-C7 42°; C5-C6-C9-N10 37°; C6-C9-N10-O11 -97°; C6 on C9 equatorial; N10 on C9 axial; F18 on C17 equatorial; Cl19 on C17 axial,0.66
4,C1-C2-C5-C6 -50°; C2-C5-C6-C7 77°; C5-C6-C9-N10 165°; C6-C9-N10-O11 87°; C6 on C9 equatorial; N10 on C9 axial; F18 on C17 equatorial; Cl19 on C17 axial,1.36
5,C1-C2-C5-C6 -47°; C2-C5-C6-C7 70°; C5-C6-C9-N10 36°; C6-C9-N10-O11 79°; C6 on C9 equatorial; N10 on C9 axial; F18 on C17 equatorial; Cl19 on C17 axial,2.02

**CC(C)(C)CC(C)(C)[C@]1([N+](=O)[O-])CSCC[C@@]1(F)Cl**

conformer,shape,ΔE (kcal/mol)
1,C1-C2-C5-C6 -172°; C2-C5-C6-C7 82°; C5-C6-C9-N10 -37°; C6-C9-N10-O11 -73°; C6 on C9 equatorial; N10 on C9 axial; F18 on C17 axial; Cl19 on C17 equatorial,0.00
2,C1-C2-C5-C6 75°; C2-C5-C6-C7 75°; C5-C6-C9-N10 -163°; C6-C9-N10-O11 -82°,5.82
3,C1-C2-C5-C6 75°; C2-C5-C6-C7 78°; C5-C6-C9-N10 79°; C6-C9-N10-O11 -83°,6.27
4,C1-C2-C5-C6 -35°; C2-C5-C6-C7 162°; C5-C6-C9-N10 -166°; C6-C9-N10-O11 103°; C6 on C9 equatorial; N10 on C9 axial; F18 on C17 axial; Cl19 on C17 equatorial,6.87

**CC(C)(C)CC(C)(C)[C@H]1CC[C@H](C=O)[C@H](Oc2ccno2)C1**

conformer,shape,ΔE (kcal/mol)
1,C1-C2-C5-C6 163°; C2-C5-C6-C7 -71°; C5-C6-C9-C10 63°; C11-C12-C13-O14 173°; C12-C15-O16-C17 177°; C6 on C9 equatorial; C13 on C12 equatorial; O16 on C15 axial,0.00
2,C1-C2-C5-C6 49°; C2-C5-C6-C7 167°; C5-C6-C9-C10 176°; C11-C12-C13-O14 143°; C12-C15-O16-C17 164°; C6 on C9 equatorial; C13 on C12 equatorial; O16 on C15 axial,0.42
3,C1-C2-C5-C6 75°; C2-C5-C6-C7 80°; C5-C6-C9-C10 179°; C11-C12-C13-O14 -148°; C12-C15-O16-C17 164°; C6 on C9 equatorial; C13 on C12 equatorial; O16 on C15 axial,1.12
4,C1-C2-C5-C6 75°; C2-C5-C6-C7 80°; C5-C6-C9-C10 -179°; C11-C12-C13-O14 -142°; C12-C15-O16-C17 150°; C6 on C9 equatorial; C13 on C12 equatorial; O16 on C15 axial,1.95
5,C1-C2-C5-C6 164°; C2-C5-C6-C7 173°; C5-C6-C9-C10 63°; C11-C12-C13-O14 3°; C12-C15-O16-C17 79°,4.56

**CC(C)(C)CC(C)(C)[C@H]1CC[C@@H](C=O)[C@H](Oc2ccno2)C1**

conformer,shape,ΔE (kcal/mol)
1,C1-C2-C5-C6 -164°; C2-C5-C6-C7 -177°; C5-C6-C9-C10 173°; C11-C12-C13-O14 130°; C12-C15-O16-C17 156°; C6 on C9 equatorial; C13 on C12 axial; O16 on C15 axial,0.00
2,C1-C2-C5-C6 163°; C2-C5-C6-C7 -71°; C5-C6-C9-C10 62°; C11-C12-C13-O14 129°; C12-C15-O16-C17 162°; C6 on C9 equatorial; C13 on C12 axial; O16 on C15 axial,0.34
3,C1-C2-C5-C6 -50°; C2-C5-C6-C7 -42°; C5-C6-C9-C10 179°; C11-C12-C13-O14 129°; C12-C15-O16-C17 162°; C6 on C9 equatorial; C13 on C12 axial; O16 on C15 axial,1.41
4,C1-C2-C5-C6 -50°; C2-C5-C6-C7 80°; C5-C6-C9-C10 178°; C11-C12-C13-O14 134°; C12-C15-O16-C17 79°; C6 on C9 equatorial; C13 on C12 axial; O16 on C15 axial,1.79